# Conformers (computed, gas phase, atoms numbered as in the SMILES, hydrogens last, ±0.004 eV)

## CCO[C@@]12CCS[C@@H](C(C)C)N[C@H]1C[C@@H](N)CC2

| conformer | shape | ΔE (eV) |
| --- | --- | --- |
| 1 | C1-C2-O3-C4 179°; C2-O3-C4-C5 63°; S7-C8-C9-C10 -63°; C14-C15-N16-H41 63°; O3 on C4 axial; C5 on C4 equatorial; N12 on C13 equatorial; N16 on C15 equatorial | 0.000 |
| 2 | C1-C2-O3-C4 177°; C2-O3-C4-C5 63°; S7-C8-C9-C10 62°; C14-C15-N16-H41 -57°; O3 on C4 axial; C5 on C4 equatorial; N12 on C13 equatorial; N16 on C15 equatorial | 0.004 |
| 3 | C1-C2-O3-C4 172°; C2-O3-C4-C5 58°; S7-C8-C9-C10 -63°; C14-C15-N16-H41 -60°; O3 on C4 axial; C5 on C4 equatorial; N12 on C13 equatorial; N16 on C15 equatorial | 0.005 |
| 4 | C1-C2-O3-C4 170°; C2-O3-C4-C5 53°; S7-C8-C9-C10 67°; C14-C15-N16-H41 -179°; O3 on C4 axial; C5 on C4 equatorial; N12 on C13 equatorial; N16 on C15 equatorial | 0.025 |
| 5 | C1-C2-O3-C4 -179°; C2-O3-C4-C5 -41°; S7-C8-C9-C10 -65°; C14-C15-N16-H41 65°; O3 on C4 axial; C5 on C4 equatorial; N12 on C13 equatorial; N16 on C15 equatorial | 0.049 |

## CCO[C@@]12CCS[C@@H](C(C)C)N[C@H]1C[C@H](N)CC2

| conformer | shape | ΔE (eV) |
| --- | --- | --- |
| 1 | C1-C2-O3-C4 174°; C2-O3-C4-C5 60°; S7-C8-C9-C10 65°; C14-C15-N16-H41 59°; O3 on C4 axial; C5 on C4 equatorial; N12 on C13 equatorial; N16 on C15 axial | 0.000 |
| 2 | C1-C2-O3-C4 178°; C2-O3-C4-C5 62°; S7-C8-C9-C10 65°; C14-C15-N16-H41 -55°; O3 on C4 axial; C5 on C4 equatorial; N12 on C13 equatorial; N16 on C15 axial | 0.062 |
| 3 | C1-C2-O3-C4 179°; C2-O3-C4-C5 60°; S7-C8-C9-C10 -164°; C14-C15-N16-H41 179°; O3 on C4 axial; C5 on C4 equatorial; N12 on C13 equatorial; N16 on C15 axial | 0.070 |
| 4 | C1-C2-O3-C4 170°; C2-O3-C4-C5 59°; S7-C8-C9-C10 64°; C14-C15-N16-H41 -175°; hydrogen bond N12-H···O3 2.09 Å | 0.188 |
| 5 | C1-C2-O3-C4 171°; C2-O3-C4-C5 59°; S7-C8-C9-C10 -165°; C14-C15-N16-H41 -175°; hydrogen bond N12-H···O3 2.09 Å | 0.196 |

## CCO[C@@]12CCS[C@@H]3CCN[C@H](Br)C[C@@]31N(P(C)C)CN2

| conformer | shape | ΔE (eV) |
| --- | --- | --- |
| 1 | C1-C2-O3-C4 177°; C2-O3-C4-C5 63°; C15-N16-P17-C18 106°; O3 on C4 axial; N21 on C4 equatorial; C9 on C8 equatorial; C14 on C15 axial; N16 on C15 equatorial | 0.000 |
| 2 | C1-C2-O3-C4 175°; C2-O3-C4-C5 60°; C15-N16-P17-C18 -158°; O3 on C4 axial; N21 on C4 equatorial; C9 on C8 equatorial; C14 on C15 axial; N16 on C15 equatorial | 0.339 |
| 3 | C1-C2-O3-C4 -164°; C2-O3-C4-C5 168°; C15-N16-P17-C18 -108°; O3 on C4 axial; N21 on C4 equatorial; C9 on C8 equatorial; C14 on C15 axial; N16 on C15 equatorial | 0.417 |
| 4 | C1-C2-O3-C4 -174°; C2-O3-C4-C5 159°; C15-N16-P17-C18 -107°; O3 on C4 axial; N21 on C4 equatorial; C9 on C8 equatorial; C14 on C15 axial; N16 on C15 equatorial | 0.424 |

## CCO[C@@]12COCS[C@@H]1C[C@@H](C(C)(C)C)CN2

| conformer | shape | ΔE (eV) |
| --- | --- | --- |
| 1 | C1-C2-O3-C4 165°; C2-O3-C4-C5 64°; C10-C11-C12-C13 57°; O3 on C4 equatorial; N17 on C4 axial; C10 on C9 equatorial; O3 on C4 axial; C5 on C4 equatorial; S8 on C9 axial; C12 on C11 equatorial | 0.000 |
| 2 | C1-C2-O3-C4 166°; C2-O3-C4-C5 51°; C10-C11-C12-C13 175° | 0.294 |
| 3 | C1-C2-O3-C4 167°; C2-O3-C4-C5 55°; C10-C11-C12-C13 53° | 0.298 |
| 4 | C1-C2-O3-C4 163°; C2-O3-C4-C5 68°; C10-C11-C12-C13 -61°; hydrogen bond N17-H···O6 2.28 Å | 0.316 |
| 5 | C1-C2-O3-C4 170°; C2-O3-C4-C5 58°; C10-C11-C12-C13 -68° | 0.326 |

## CCO[C@@]12COCS[C@H]1C[C@H](C(C)(C)C)CN2

| conformer | shape | ΔE (eV) |
| --- | --- | --- |
| 1 | C1-C2-O3-C4 165°; C2-O3-C4-C5 55°; C10-C11-C12-C13 -71° | 0.000 |
| 2 | C1-C2-O3-C4 180°; C2-O3-C4-C5 -33°; C10-C11-C12-C13 52° | 0.055 |
| 3 | C1-C2-O3-C4 -112°; C2-O3-C4-C5 62°; C10-C11-C12-C13 168° | 0.060 |
| 4 | C1-C2-O3-C4 -159°; C2-O3-C4-C5 -177°; C10-C11-C12-C13 175° | 0.156 |
| 5 | C1-C2-O3-C4 -179°; C2-O3-C4-C5 70°; C10-C11-C12-C13 -172° | 0.182 |

## CCO[C@@]12CSC[C@@H]1CC[C@@H]2Sc1ccc(S(C)(=O)=O)cn1

| conformer | shape | ΔE (eV) |
| --- | --- | --- |
| 1 | C1-C2-O3-C4 -174°; C2-O3-C4-C5 72°; C10-C11-S12-C13 75°; C11-S12-C13-C14 -179°; C15-C16-S17-C18 89° | 0.000 |
| 2 | C1-C2-O3-C4 -170°; C2-O3-C4-C5 -169°; C10-C11-S12-C13 145°; C11-S12-C13-C14 166°; C15-C16-S17-C18 91° | 0.010 |
| 3 | C1-C2-O3-C4 171°; C2-O3-C4-C5 -67°; C10-C11-S12-C13 159°; C11-S12-C13-C14 148°; C15-C16-S17-C18 90° | 0.025 |
| 4 | C1-C2-O3-C4 105°; C2-O3-C4-C5 66°; C10-C11-S12-C13 77°; C11-S12-C13-C14 180°; C15-C16-S17-C18 90° | 0.044 |
| 5 | C1-C2-O3-C4 158°; C2-O3-C4-C5 53°; C10-C11-S12-C13 150°; C11-S12-C13-C14 -179°; C15-C16-S17-C18 -89° | 0.061 |